Conformers of CC(=O)Nc1c[nH]nc1SCc1ccccc1 (calculated, gas phase, atoms numbered as in the SMILES, hydrogens last, from a machine-learned potential, ±0.4 kJ/mol)

conformer: shape | ΔE (kJ/mol)
1: C1-C2-N4-C5 -176°; C2-N4-C5-C6 -7°; N8-C9-S10-C11 89°; C9-S10-C11-C12 62°; S10-C11-C12-C13 -95° | 0.0
2: C1-C2-N4-C5 178°; C2-N4-C5-C6 5°; N8-C9-S10-C11 -90°; C9-S10-C11-C12 -61°; S10-C11-C12-C13 -81° | 0.3
3: C1-C2-N4-C5 -178°; C2-N4-C5-C6 3°; N8-C9-S10-C11 -99°; C9-S10-C11-C12 51°; S10-C11-C12-C13 76° | 14.0